Geometry (calculated, isolated molecules, Å, at the energy minimum)

CN(/C=C/c1ccc(Cl)cc1)Cc1ccccc1, C16H16ClN

34
C16H16ClN
Cl 2.14 -0.34 6.50
C -1.74 -0.90 -1.71
H 0.23 -1.78 -3.12
H 1.08 -0.50 -2.23
H -1.33 2.60 -4.77
H 3.22 -0.11 1.79
H 1.89 -1.05 0.01
H -2.04 -1.47 -2.59
H -2.50 -1.04 -0.94
C 1.02 -1.09 0.66
C 0.60 -1.13 4.42
C 2.76 -0.21 3.87
H -1.17 4.30 -2.98
C 2.49 -0.40 2.52
C 0.60 -1.48 -2.14
H 3.70 0.22 4.19
C 1.27 -0.94 2.09
H -1.59 1.23 -0.03
H -1.08 -1.19 0.75
C -1.30 3.26 -2.73
C -1.37 2.87 -1.39
C -0.20 -1.24 0.12
C -1.62 0.56 -2.07
C -1.55 0.96 -3.40
H 1.35 -2.21 -1.82
H -1.31 3.61 -0.61
H -1.62 0.22 -4.19
C 0.34 -1.32 3.07
C -1.39 2.30 -3.73
C -1.53 1.53 -1.07
H -0.59 -1.79 2.78
H -0.12 -1.43 5.17
N -0.50 -1.48 -1.21
C 1.81 -0.57 4.81

Rotational constants (GHz): 0.851, 0.138, 0.128

CN(/C=C\c1ccc(F)cc1)CC1CC1, C13H16FN

31
C13H16FN
H 0.06 -1.97 -0.31
H 1.45 2.07 1.10
C -3.12 0.11 -0.49
C -1.95 -0.94 -2.78
N 1.47 -0.46 -0.11
C 2.44 0.14 0.77
H 1.03 -2.01 1.17
H -3.60 0.53 0.39
C 0.51 -1.36 0.47
C 1.25 0.88 2.95
H 3.25 0.54 0.15
H 0.46 0.36 -3.22
C -1.16 -0.20 -1.89
C -3.30 -1.16 -2.53
C 1.33 0.06 -1.38
C -1.77 0.33 -0.75
H 0.40 1.45 3.29
H -3.91 -1.73 -3.22
H 2.64 2.59 3.24
H 2.86 -0.64 1.41
C 1.88 1.24 1.64
H -1.50 -1.34 -3.67
H 2.26 0.46 -1.77
C 0.25 0.07 -2.20
H -0.30 -0.86 1.01
C -3.86 -0.64 -1.38
H 3.46 0.97 3.18
H 1.23 -0.17 3.22
C 2.59 1.56 2.93
F -5.16 -0.85 -1.14
H -1.19 0.95 -0.08

Rotational constants (GHz): 1.210, 0.285, 0.247

CN(/C=C\c1ccc(F)cc1)C[C@H]1CO1, C12H14FNO

29
C12H14FNO
H 2.44 4.14 -0.12
H -0.44 -1.94 -1.29
N -0.60 -1.49 0.73
H 0.01 -0.29 -0.87
H -1.12 -3.47 0.34
C -1.38 -2.68 1.04
C 3.19 2.18 -0.55
H -0.36 1.36 2.55
H 3.79 0.15 -0.84
O -3.02 -1.63 -1.42
H -1.91 -1.19 -3.17
H -1.13 -3.01 2.05
H -3.29 -0.05 -2.81
C 1.24 2.57 0.76
C -0.70 -1.08 -0.67
H 1.88 -0.74 0.48
C -0.05 0.70 1.75
C -2.55 -0.74 -2.43
C 1.06 1.19 0.92
C 3.06 0.81 -0.39
F 4.22 2.66 -1.27
C -0.71 -0.47 1.68
C -2.08 -0.61 -1.06
H 0.54 3.25 1.22
H -2.46 -2.51 0.98
C 2.30 3.07 0.02
H -1.42 -0.68 2.48
H -2.50 0.17 -0.44
C 1.99 0.32 0.34

Rotational constants (GHz): 1.085, 0.297, 0.272